Conformers, computed (gas phase, atoms numbered as in the SMILES, hydrogens last, machine-learned potential, ±0.1 kcal/mol):

**C=CCC(=O)OCC=O**

conformer	shape	relative energy (kcal/mol)
1	C1-C2-C3-C4 -130°; C2-C3-C4-O5 -21°; C3-C4-O6-C7 172°; C4-O6-C7-C8 -75°; O6-C7-C8-O9 0°	0.00
2	C1-C2-C3-C4 -127°; C2-C3-C4-O5 -3°; C3-C4-O6-C7 -174°; C4-O6-C7-C8 75°; O6-C7-C8-O9 1°	0.30
3	C1-C2-C3-C4 117°; C2-C3-C4-O5 -126°; C3-C4-O6-C7 175°; C4-O6-C7-C8 -75°; O6-C7-C8-O9 -2°	0.38
4	C1-C2-C3-C4 -124°; C2-C3-C4-O5 -98°; C3-C4-O6-C7 -173°; C4-O6-C7-C8 73°; O6-C7-C8-O9 1°	0.81

**C=CCC(=O)OCCN**

conformer	shape	relative energy (kcal/mol)
1	C1-C2-C3-C4 129°; C2-C3-C4-O5 15°; C3-C4-O6-C7 -177°; C4-O6-C7-C8 179°; O6-C7-C8-N9 -65°	0.00
2	C1-C2-C3-C4 -115°; C2-C3-C4-O5 125°; C3-C4-O6-C7 178°; C4-O6-C7-C8 -83°; O6-C7-C8-N9 -61°	0.25
3	C1-C2-C3-C4 128°; C2-C3-C4-O5 19°; C3-C4-O6-C7 -179°; C4-O6-C7-C8 -87°; O6-C7-C8-N9 -63°	0.32
4	C1-C2-C3-C4 -129°; C2-C3-C4-O5 -12°; C3-C4-O6-C7 179°; C4-O6-C7-C8 -84°; O6-C7-C8-N9 -60°	0.52
5	C1-C2-C3-C4 -128°; C2-C3-C4-O5 -14°; C3-C4-O6-C7 178°; C4-O6-C7-C8 -82°; O6-C7-C8-N9 -178°	0.87

**C=CCC(=O)OCCO**

conformer	shape	relative energy (kcal/mol)
1	C1-C2-C3-C4 -128°; C2-C3-C4-O5 -29°; C3-C4-O6-C7 174°; C4-O6-C7-C8 70°; O6-C7-C8-O9 -96°; hydrogen bond O9-H···O5 1.93 Å	0.00
2	C1-C2-C3-C4 -128°; C2-C3-C4-O5 -11°; C3-C4-O6-C7 -176°; C4-O6-C7-C8 -73°; O6-C7-C8-O9 93°; hydrogen bond O9-H···O5 1.92 Å	0.08
3	C1-C2-C3-C4 -129°; C2-C3-C4-O5 -16°; C3-C4-O6-C7 177°; C4-O6-C7-C8 -179°; O6-C7-C8-O9 63°	0.28
4	C1-C2-C3-C4 -126°; C2-C3-C4-O5 -12°; C3-C4-O6-C7 179°; C4-O6-C7-C8 -179°; O6-C7-C8-O9 -63°	0.35
5	C1-C2-C3-C4 -117°; C2-C3-C4-O5 -105°; C3-C4-O6-C7 -175°; C4-O6-C7-C8 171°; O6-C7-C8-O9 -63°	0.56

**C=CCC(=O)OCN**

conformer	shape	relative energy (kcal/mol)
1	C1-C2-C3-C4 -126°; C2-C3-C4-O5 -10°; C3-C4-O6-C7 179°; C4-O6-C7-N8 73°; O6-C7-N8-H16 58°	0.00
2	C1-C2-C3-C4 -130°; C2-C3-C4-O5 -14°; C3-C4-O6-C7 178°; C4-O6-C7-N8 -179°; O6-C7-N8-H16 -61°	1.58
3	C1-C2-C3-C4 117°; C2-C3-C4-O5 -126°; C3-C4-O6-C7 -179°; C4-O6-C7-N8 178°; O6-C7-N8-H16 -61°	1.80
4	C1-C2-C3-C4 -123°; C2-C3-C4-O5 -149°; C3-C4-O6-C7 178°; C4-O6-C7-N8 179°; O6-C7-N8-H16 -61°	2.57
5	C1-C2-C3-C4 7°; C2-C3-C4-O5 -87°; C3-C4-O6-C7 -176°; C4-O6-C7-N8 180°; O6-C7-N8-H16 62°	2.63

**C=CCC(=O)OCOC(C)=O**

conformer	shape	relative energy (kcal/mol)
1	C1-C2-C3-C4 -128°; C2-C3-C4-O5 -15°; C3-C4-O6-C7 177°; C4-O6-C7-O8 -81°; O6-C7-O8-C9 -82°	0.00
2	C1-C2-C3-C4 129°; C2-C3-C4-O5 12°; C3-C4-O6-C7 179°; C4-O6-C7-O8 -82°; O6-C7-O8-C9 -82°	0.03
3	C1-C2-C3-C4 -132°; C2-C3-C4-O5 -18°; C3-C4-O6-C7 178°; C4-O6-C7-O8 82°; O6-C7-O8-C9 82°	0.06
4	C1-C2-C3-C4 129°; C2-C3-C4-O5 15°; C3-C4-O6-C7 -176°; C4-O6-C7-O8 177°; O6-C7-O8-C9 -80°	0.80

**C=CCC(=O)OCc1cccs1**

conformer	shape	relative energy (kcal/mol)
1	C1-C2-C3-C4 -128°; C2-C3-C4-O5 -24°; C3-C4-O6-C7 175°; C4-O6-C7-C8 -82°; O6-C7-C8-C9 96°	0.00
2	C1-C2-C3-C4 126°; C2-C3-C4-O5 0°; C3-C4-O6-C7 176°; C4-O6-C7-C8 -83°; O6-C7-C8-C9 89°	0.19
3	C1-C2-C3-C4 3°; C2-C3-C4-O5 -94°; C3-C4-O6-C7 -172°; C4-O6-C7-C8 79°; O6-C7-C8-C9 -95°	0.24
4	C1-C2-C3-C4 -119°; C2-C3-C4-O5 122°; C3-C4-O6-C7 -177°; C4-O6-C7-C8 82°; O6-C7-C8-C9 -95°	0.28
5	C1-C2-C3-C4 -129°; C2-C3-C4-O5 -15°; C3-C4-O6-C7 178°; C4-O6-C7-C8 -178°; O6-C7-C8-C9 -107°	0.87